**Computed geometry (isolated molecules, Å, at the energy minimum)**

14
C5H7ClS
C 0.0827 0.5162 0.5962
H -1.2485 2.8111 0.0246
H -0.2595 -2.7399 -2.2321
H 0.2320 3.9166 -0.0375
C 0.6110 1.8942 0.3940
H -1.0000 0.4883 0.5191
H -0.7682 -3.9118 -0.8903
Cl 0.4613 -0.0207 2.2777
C -0.3615 -2.9533 -1.1776
C 0.0148 -2.0787 -0.2447
H -0.0849 -2.2896 0.8124
S 0.8141 -0.5700 -0.6416
H 1.6834 2.0092 0.4884
C -0.1767 2.9284 0.1114
SMILES: C=CS[C@@H](Cl)C=C

31
C10H16O3S2
O -0.8114 0.5119 -0.7958
H 1.8608 0.8615 -0.3663
H 1.4838 -2.2311 -2.5783
H 3.3960 -0.7496 -2.4516
C 2.7254 -0.7005 -1.5950
H -0.0452 2.0752 1.1020
H -1.3383 -1.8352 3.7538
H 3.2242 -1.1379 -0.7327
C -2.0132 0.4331 -0.0137
O -1.7589 -0.7839 -2.3842
O 1.2957 0.9637 -2.3589
H -0.2755 -2.6749 2.6164
C -2.1471 1.7537 0.7204
H 0.4383 -0.3806 -3.6321
H -2.2104 2.5374 -0.0379
C -0.6111 -0.6004 2.1438
S -0.8559 0.9385 3.0528
C -0.9871 2.0695 1.6505
H -3.0821 1.7399 1.2794
H 3.0745 1.4720 -1.5149
C 0.5728 -0.2364 -2.5621
C 2.2900 0.7350 -1.3659
C -0.8068 -0.1988 -1.9419
S -1.9851 -1.0297 1.0430
C 1.3917 -1.3778 -1.9128
H 0.9060 -1.7153 -0.9964
H -1.1205 3.0552 2.0929
H -2.8584 0.2701 -0.6791
H 0.4054 -1.5361 3.7917
H 0.2863 -0.4932 1.5327
C -0.4441 -1.7351 3.1403
SMILES: C[C@@H]1SCC[C@@H](OC(=O)[C@@H]2CCCO2)S1

31
C10H16O3S2
C -0.3384 -2.6811 -0.6882
H 2.0755 -0.0022 -1.1965
O 0.1648 0.7204 -0.9406
H 1.1825 -2.4104 -4.0263
H -0.3999 -0.8136 -2.7526
H -1.0884 2.7802 -0.4615
H -1.4928 -4.4009 -0.1091
H -1.1847 -3.2553 1.2057
H -1.5776 0.7926 1.3379
H 2.2442 -2.3298 -2.6174
O 1.6474 1.4687 0.5877
S 0.1941 -3.5247 -2.2081
H 0.1088 -4.3253 0.6319
C -0.5348 2.5031 0.4334
H -1.1837 -2.0335 -0.9177
H 1.1366 3.4763 2.7253
C -0.5960 2.1461 2.7693
H -1.2160 2.2080 3.6601
H -2.3708 2.3656 1.5301
C 0.6845 -0.8324 -2.6418
H -0.4115 4.3252 2.9180
H 0.1505 1.3693 2.9212
S 0.9686 -1.6596 0.0235
C -1.4098 1.8544 1.5081
C 0.5748 1.5415 0.0523
O -0.0193 3.6666 1.0247
C 0.0852 3.4790 2.4447
C -0.7520 -3.7322 0.3277
C 1.2138 -2.2227 -2.9552
H 1.0924 -0.1057 -3.3455
C 1.0518 -0.3678 -1.2409
SMILES: C[C@@H]1SCC[C@@H](OC(=O)[C@H]2CCCO2)S1

32
C9H18N4S
H -2.7168 1.7236 -0.1853
H 1.3712 -0.1021 -1.5013
H -3.3816 2.2066 1.3786
C 1.7708 1.2967 1.6488
H 1.1408 2.3587 -1.4822
C 0.3520 1.7161 -1.0904
H 1.0796 0.6904 2.2339
N -1.2140 -2.4554 0.1820
C 0.9407 0.3835 -0.6228
H -0.9547 -2.7477 -2.8194
S 3.0323 -0.9467 0.6695
H -0.3777 1.5490 -1.8814
H 1.3107 2.2675 1.4631
H 0.4770 -3.6359 -1.1480
H -1.9786 0.5096 2.5273
H 1.5768 -2.2817 -1.4284
C -0.1146 -0.5344 -0.0802
C -2.9591 1.3736 0.8183
C -1.7175 0.8199 1.5150
C -1.1682 -0.3722 0.8008
H -0.1497 2.2477 -0.2857
H 2.0750 -1.5256 1.4075
H -3.7157 0.5965 0.7303
H -0.9610 1.5959 1.6077
H 0.0681 -1.5062 -3.1138
H 2.8607 1.2009 -0.1914
N -0.1869 -1.8505 -0.4272
C 2.1243 0.5981 0.3460
N 0.0139 -2.4606 -2.7869
N -1.8055 -1.5698 0.9303
H 2.6695 1.4510 2.2411
C 0.5383 -2.5965 -1.4561
SMILES: CCc1nnn(CN)c1[C@@H](C)[C@@H](C)S

23
C6H12O4S
H -0.1429 -0.9823 -1.3633
C 1.5250 -1.3722 2.8432
H 0.5197 0.7308 1.0791
H -1.1751 -0.6802 2.2368
O -0.8906 2.0191 -0.6431
H 0.6073 -1.8085 3.2239
C 0.2205 -0.2189 0.6339
S 1.5083 -1.3800 1.0763
O -0.7043 1.0784 -2.6720
H 1.2852 0.0261 -1.2348
H 1.6673 -0.3551 3.1978
C 0.2582 -0.0904 -0.8834
C -1.1390 -0.6643 1.1492
H -1.3754 -1.6597 0.7766
H -2.3649 2.3223 -2.7670
H -0.8048 3.1241 -3.0130
O 2.7586 -0.8326 0.6306
C -1.3783 2.2227 -3.2110
H 2.3777 -1.9875 3.1197
C -0.5117 1.1181 -1.3484
H -1.8955 0.0380 0.8056
H -1.4523 2.0399 -4.2761
O 1.1073 -2.6878 0.6393
SMILES: COC(=O)C[C@@H](C)S(C)(=O)=O

16
C5H9FO
C 0.1900 0.6329 0.6664
H 2.0174 1.6654 -1.1665
H -1.2013 -1.3274 -0.7742
H 0.7034 0.9080 1.5897
H -1.6840 0.4186 1.6857
C -1.0427 -0.1730 1.0307
H 1.4293 -1.1021 0.1216
F -0.6188 -1.2690 1.7943
O 0.8634 -0.0588 -1.6289
C 1.1375 -0.1164 -0.2226
H -0.1170 1.5519 0.1640
C 2.0409 0.5830 -1.1316
C -1.8261 -0.6953 -0.1475
H -2.6808 -1.2707 0.2004
H -2.1834 0.1350 -0.7550
H 2.9722 0.1178 -1.4265
SMILES: C[C@@H](F)C[C@@H]1CO1